## Heats of reaction (computed, isolated molecules, 298.15 K, ±2 kJ/mol)

reaction	type	heat of reaction (kJ/mol)	ΔG (kJ/mol)	log10 K
C1CC2CNC2S1 + chlorine (ClCl) -> ClC1CC2CNC2S1 + hydrogen chloride (Cl)	chlorination of a saturated carbon	-119.9	-117.5	20.6
C1CC2CNC2S1 + chlorine (ClCl) -> ClC1NC2SCCC12 + hydrogen chloride (Cl)	chlorination of a saturated carbon	-142.5	-139.9	24.5
C1CC2CNC2S1 + hydrogen peroxide (OO) -> O=S1CCC2CNC21 + water (O)	oxidation of the sulfur atom with hydrogen peroxide	-214.1	-207.7	36.4